Conformers of CO[C@]1(/C=N\O)C[C@H]2CCC[C@H](S(C)(=O)=O)[C@@]2(CO)C1, calculated (gas phase, atoms numbered as in the SMILES, hydrogens last, machine-learned potential, ±0.004 eV)

conformer: shape, relative energy (eV)
1: C1-O2-C3-C4 -72°; O2-C3-C4-N5 -175°; C4-N5-O6-H25 179°; C11-C12-S13-C14 177°; C12-C17-C18-O19 77°; hydrogen bond O19-H···O15 1.92 Å, 0.000
2: C1-O2-C3-C4 -58°; O2-C3-C4-N5 -46°; C4-N5-O6-H25 13°; C11-C12-S13-C14 42°; C12-C17-C18-O19 56°; C7 on C8 equatorial; S13 on C12 axial; C18 on C17 equatorial; C20 on C17 axial; hydrogen bond O6-H···O2 1.84 Å; hydrogen bond O19-H···O16 1.95 Å, 0.029
3: C1-O2-C3-C4 74°; O2-C3-C4-N5 178°; C4-N5-O6-H25 -179°; C11-C12-S13-C14 62°; C12-C17-C18-O19 -52°; hydrogen bond O19-H···O16 2.07 Å, 0.032
4: C1-O2-C3-C4 -65°; O2-C3-C4-N5 99°; C4-N5-O6-H25 180°; C11-C12-S13-C14 61°; C12-C17-C18-O19 -52°; hydrogen bond O19-H···O16 2.06 Å, 0.055
5: C1-O2-C3-C4 67°; O2-C3-C4-N5 -102°; C4-N5-O6-H25 -180°; C11-C12-S13-C14 61°; C12-C17-C18-O19 -51°; hydrogen bond O19-H···O16 2.08 Å, 0.057